## Electron affinities of radicals, calculated (gas phase, 298.15 K, ±0.5 kcal/mol)

radical           anion              electron affinity (kcal/mol)
COP(=O)(CC[O])OC  COP(=O)(CC[O-])OC  54.3
COP(=O)(C[S])OC   COP(=O)(C[S-])OC   60.6